Isomers (calculated, gas phase, 298.15 K)

C12H13F3N2 (±1.1 kJ/mol):

isomer: enthalpy above the lowest of these (kJ/mol)
C=C[C@@H](N/C=C\N)c1ccc(C(F)(F)F)cc1: 0.0
C=C[C@@H](N/C=C/N)c1ccc(C(F)(F)F)cc1: 9.0

C11H16O (±0.9 kJ/mol):

C#C[C@@H](C=C)C[C@@H](C=C)COC: 6.4
C#C[C@@H](C=C)C[C@H](C=C)COC: 0.0

C6H7ClO (±0.8 kJ/mol):

CC(=O)/C=C\C=C\Cl: 8.5
CC(=O)/C=C\C=C/Cl: 6.9
CC(=O)/C=C/C=C\Cl: 0.0
CC(=O)/C=C/C=C/Cl: 2.0

C8H11NO2 (±2 kJ/mol):

CO/C=C/C=C\C=C\C(N)=O: 84.9
CC/C=C/C(=O)OCCC#N: 11.7
C#CCC(=O)N(C)CC(C)=O: 130.5
CC#CCN(C=O)CC(C)=O: 125.2
C=CC/C=N/C(=O)C[C@@H]1CO1: 191.1
C=CC(=C)CO/C=C/C(N)=O: 102.3
C#C[C@@H]1CCN(C(=O)OC)C1: 105.4
N[C@@H](CO)Oc1ccccc1: 0.0